# Conformers, calculated (isolated molecules, atoms numbered as in the SMILES, hydrogens last, machine-learned potential, ±0.004 eV)

## N[C@H](Br)C(=O)NC[C@H]1CO1

conformer: shape, relative energy (eV)
- 1: H11-N1-C2-Br3 -54°; N1-C2-C4-O5 27°; C2-C4-N6-C7 -173°; C4-N6-C7-C8 118°; N6-C7-C8-C9 -32°, 0.000
- 2: H11-N1-C2-Br3 77°; N1-C2-C4-O5 24°; C2-C4-N6-C7 -172°; C4-N6-C7-C8 -142°; N6-C7-C8-C9 -138°, 0.064
- 3: H11-N1-C2-Br3 51°; N1-C2-C4-O5 165°; C2-C4-N6-C7 179°; C4-N6-C7-C8 -85°; N6-C7-C8-C9 -144°, 0.172
- 4: H11-N1-C2-Br3 50°; N1-C2-C4-O5 170°; C2-C4-N6-C7 -179°; C4-N6-C7-C8 -112°; N6-C7-C8-C9 -139°, 0.172

## N[C@H](Br)C(=O)NC[C@@H]1CO1

- 1: H11-N1-C2-Br3 76°; N1-C2-C4-O5 25°; C2-C4-N6-C7 -174°; C4-N6-C7-C8 -140°; N6-C7-C8-C9 32°, 0.000
- 2: H11-N1-C2-Br3 -53°; N1-C2-C4-O5 28°; C2-C4-N6-C7 -178°; C4-N6-C7-C8 -102°; N6-C7-C8-C9 27°, 0.003
- 3: H11-N1-C2-Br3 -53°; N1-C2-C4-O5 24°; C2-C4-N6-C7 -170°; C4-N6-C7-C8 94°; N6-C7-C8-C9 141°, 0.004
- 4: H11-N1-C2-Br3 77°; N1-C2-C4-O5 23°; C2-C4-N6-C7 -170°; C4-N6-C7-C8 79°; N6-C7-C8-C9 -93°, 0.032

## N[C@H](Br)C(=O)NCCc1ccccc1

- 1: H15-N1-C2-Br3 -54°; N1-C2-C4-O5 28°; C2-C4-N6-C7 -172°; C4-N6-C7-C8 98°; N6-C7-C8-C9 62°, 0.000
- 2: H15-N1-C2-Br3 54°; N1-C2-C4-O5 160°; C2-C4-N6-C7 167°; C4-N6-C7-C8 -63°; N6-C7-C8-C9 -47°, 0.092
- 3: H15-N1-C2-Br3 66°; N1-C2-C4-O5 -104°; C2-C4-N6-C7 -179°; C4-N6-C7-C8 -84°; N6-C7-C8-C9 -63°, 0.112
- 4: H15-N1-C2-Br3 78°; N1-C2-C4-O5 21°; C2-C4-N6-C7 -172°; C4-N6-C7-C8 -156°; N6-C7-C8-C9 -180°, 0.117
- 5: H15-N1-C2-Br3 51°; N1-C2-C4-O5 168°; C2-C4-N6-C7 -176°; C4-N6-C7-C8 -82°; N6-C7-C8-C9 177°, 0.182

## N[C@H](Br)C(=O)NCF

- 1: H9-N1-C2-Br3 75°; N1-C2-C4-O5 23°; C2-C4-N6-C7 4°; C4-N6-C7-F8 78°, 0.000
- 2: H9-N1-C2-Br3 -68°; N1-C2-C4-O5 160°; C2-C4-N6-C7 178°; C4-N6-C7-F8 -93°, 0.064
- 3: H9-N1-C2-Br3 -63°; N1-C2-C4-O5 -120°; C2-C4-N6-C7 3°; C4-N6-C7-F8 -84°, 0.124
- 4: H9-N1-C2-Br3 -58°; N1-C2-C4-O5 89°; C2-C4-N6-C7 2°; C4-N6-C7-F8 -83°, 0.204

## N[C@H](Br)C(=O)NCOc1ccccc1

- 1: H15-N1-C2-Br3 76°; N1-C2-C4-O5 25°; C2-C4-N6-C7 -172°; C4-N6-C7-O8 119°; N6-C7-O8-C9 -74°, 0.000
- 2: H15-N1-C2-Br3 77°; N1-C2-C4-O5 22°; C2-C4-N6-C7 -177°; C4-N6-C7-O8 -126°; N6-C7-O8-C9 71°, 0.004
- 3: H15-N1-C2-Br3 -71°; N1-C2-C4-O5 166°; C2-C4-N6-C7 -172°; C4-N6-C7-O8 119°; N6-C7-O8-C9 -72°, 0.101
- 4: H15-N1-C2-Br3 -55°; N1-C2-C4-O5 23°; C2-C4-N6-C7 5°; C4-N6-C7-O8 77°; N6-C7-O8-C9 -174°, 0.108
- 5: H15-N1-C2-Br3 -70°; N1-C2-C4-O5 169°; C2-C4-N6-C7 -170°; C4-N6-C7-O8 88°; N6-C7-O8-C9 71°, 0.168

## N[C@H](Br)C(=O)NCc1ccc(C(F)(F)F)cc1

- 1: H18-N1-C2-Br3 -54°; N1-C2-C4-O5 24°; C2-C4-N6-C7 -170°; C4-N6-C7-C8 91°; N6-C7-C8-C9 -64°, 0.000
- 2: H18-N1-C2-Br3 76°; N1-C2-C4-O5 25°; C2-C4-N6-C7 -175°; C4-N6-C7-C8 -95°; N6-C7-C8-C9 -108°, 0.035
- 3: H18-N1-C2-Br3 78°; N1-C2-C4-O5 21°; C2-C4-N6-C7 -171°; C4-N6-C7-C8 -156°; N6-C7-C8-C9 -128°, 0.047
- 4: H18-N1-C2-Br3 -70°; N1-C2-C4-O5 165°; C2-C4-N6-C7 -179°; C4-N6-C7-C8 -92°; N6-C7-C8-C9 74°, 0.125
- 5: H18-N1-C2-Br3 50°; N1-C2-C4-O5 167°; C2-C4-N6-C7 -179°; C4-N6-C7-C8 -92°; N6-C7-C8-C9 -110°, 0.125